**Reaction thermochemistry (computed, isolated molecules, 298.15 K, machine-learned potential, ±3 kJ/mol)**

reaction	type	ΔH (kJ/mol)	ΔG (kJ/mol)
CC(CCl)CC(=O)NCC(F)(F)F + hydrogen chloride (Cl) → CC(C)CC(=O)NCC(F)(F)F + chlorine (ClCl)	reverse of the chlorination of a saturated carbon	126	121
Cc1cc([N+](=O)[O-])c2c(N(C)C)c[nH]c2c1 + water (O) → Cc1ccc2c(N(C)C)c[nH]c2c1 + nitric acid (O[N+](=O)[O-])	reverse of the nitration of the aromatic ring with nitric acid	109	103
COP(=O)(OC)c1cc(Cl)c([N+](=O)[O-])o1 + hydrogen chloride (Cl) → COP(=O)(OC)c1ccc([N+](=O)[O-])o1 + chlorine (ClCl)	reverse of the chlorination of the aromatic ring	94	91
CC(Cl)CC(N)CO → C=CCC(N)CO + hydrogen chloride (Cl)	reverse of the addition of hydrogen chloride to the C=C bond	75	29
CN=Cc1coc(C#N)n1 + water (O) → N#Cc1nc(C=O)co1 + methylamine (CN)	reverse of the imine formation with methylamine	32	27
NC1(O)CC1C(F)(F)F → NC1=CC1C(F)(F)F + water (O)	reverse of the addition of water to the C=C bond	124	74
O=[N+]([O-])CNc1cc(S)ccc1Cl + hydrogen chloride (Cl) → O=[N+]([O-])CNc1cccc(S)c1 + chlorine (ClCl)	reverse of the chlorination of the aromatic ring	123	121
COC(O)=CC(O)CBr → COC(O)=CC(=O)CBr + hydrogen ([H][H])	reverse of the hydrogenation of the C=O bond	9	-30
CC(C#N)C#CCCl + hydrogen chloride (Cl) → CC#CC(C)C#N + chlorine (ClCl)	reverse of the chlorination of a saturated carbon	98	94
acetic acid (CC(=O)O) + NCC1NC(=O)C1O → CC(=O)OC1C(=O)NC1CN + water (O)	reverse of the hydrolysis of the C(=O)-O bond	0	2
N#CNNc1onnc1Cl + hydrogen chloride (Cl) → N#CNNc1cnno1 + chlorine (ClCl)	reverse of the chlorination of the aromatic ring	97	94
Cc1ccc(C(N)=O)c(CCCl)c1 + hydrogen chloride (Cl) → CCc1cc(C)ccc1C(N)=O + chlorine (ClCl)	reverse of the chlorination of a saturated carbon	125	121